**Computed isomers (isolated molecules, 298.15 K)**

C13H23NO2 (±0.011 eV):

| isomer | ΔH relative to the lowest isomer listed (eV) |
| --- | --- |
| COC(=O)[C@@H]1CNC[C@H]2CCCCCC[C@H]21 | 0.000 |
| COC(=O)[C@@H]1CNC[C@@H]2CCCCCC[C@@H]21 | 0.026 |
| COC(=O)[C@@H]1CNC[C@H]2CCCCCC[C@@H]21 | 0.039 |
| COC(=O)[C@@H]1CNC[C@@H]2CCCCCC[C@H]21 | 0.044 |

C12H11NO2 (±0.011 eV):

| isomer | ΔH relative to the lowest isomer listed (eV) |
| --- | --- |
| COc1cccc2c(/C=N/O)cccc12 | 0.000 |
| COc1cccc2c(/C=N\O)cccc12 | 0.087 |

C9H17NO2S (±0.01 eV):

| isomer | ΔH relative to the lowest isomer listed (eV) |
| --- | --- |
| CN(/C=C/C1CCC1)CS(C)(=O)=O | 0.000 |
| CN(/C=C\C1CCC1)CS(C)(=O)=O | 0.127 |

C5H9BO3 (±0.008 eV):

| isomer | ΔH relative to the lowest isomer listed (eV) |
| --- | --- |
| C[C@@H](C=O)/C=C\B(O)O | 0.000 |
| C[C@@H](C=O)/C=C/B(O)O | 0.058 |

C5H9BrO (±0.007 eV):

| isomer | ΔH relative to the lowest isomer listed (eV) |
| --- | --- |
| CO[C@@H]1C[C@@]1(C)Br | 0.000 |
| CO[C@@H]1C[C@]1(C)Br | 0.050 |

C6H15NO (±0.016 eV):

| isomer | ΔH relative to the lowest isomer listed (eV) |
| --- | --- |
| CC(C)[C@@H](CN)CO | 0.000 |
| CCC[C@@H](CN)CO | 0.028 |
| CC[C@@H](CN)CCO | 0.045 |
| C[C@@H](CN)CCCO | 0.072 |
| CC[C@@H](CO)CCN | 0.076 |
| CCC[C@@H](CN)OC | 0.460 |
| CN(C)CCCCO | 0.474 |
| COCCCCCN | 0.598 |